Calculated heats of reaction (isolated molecules, 298.15 K, ±4 kJ/mol)

reaction: type; reaction enthalpy (kJ/mol); Gibbs energy of reaction (kJ/mol)
COc1cccc(C=CC(Cl)Cc2ccccc2)c1 + Cl = COc1cccc(C=CCCc2ccccc2)c1 + ClCl: reverse of the chlorination of a saturated carbon; 129.5; 127.8
COc1cccc(CC(Br)CO)c1 = COc1cccc(C=CCO)c1 + Br: reverse of the addition of hydrogen bromide to the C=C bond; 72.9; 24.4